Computed reaction energies (gas phase, 298.15 K, from a machine-learned potential, ±0.6 kcal/mol):

reaction	ΔH (kcal/mol)	Gibbs energy of reaction (kcal/mol)	log10 K
C[Si](C)(C)C(O)CC(=O)O + methane (C) -> acetic acid (CC(=O)O) + CC(O)[Si](C)(C)C	5.0	2.0	-1.5
C[Si](C)(C)C(O)CC(F)(F)F -> C[Si](C)(C)C=CC(F)(F)F + water (O)	9.1	-2.8	2.1
C[Si](C)(C)C(O)CC(N)=O + chlorine (ClCl) -> C[Si](C)(C)C(O)C(Cl)C(N)=O + hydrogen chloride (Cl)	-28.3	-26.7	19.6
C[Si](C)(C)C(O)CC1CC1 -> C[Si](C)(C)C=CC1CC1 + water (O)	4.9	-6.5	4.8